Conformers of CCSc1c(C(F)(F)F)ncc2n[nH]nc12, computed (isolated molecules, atoms numbered as in the SMILES, hydrogens last, machine-learned potential, ±0.1 kcal/mol)

| conformer | shape | energy above the lowest (kcal/mol) |
| --- | --- | --- |
| 1 | C1-C2-S3-C4 -60°; C2-S3-C4-C5 138°; C4-C5-C6-F7 53° | 0.00 |
| 2 | C1-C2-S3-C4 173°; C2-S3-C4-C5 -136°; C4-C5-C6-F7 -52° | 0.95 |
| 3 | C1-C2-S3-C4 62°; C2-S3-C4-C5 92°; C4-C5-C6-F7 -177° | 2.07 |